Calculated reaction energies (isolated molecules, 298.15 K, ±2 kJ/mol)

reaction: ΔH (kJ/mol)
C=CCNCC=NC + O -> C=CCNCC=O + CN: 19.2
CCCNCC=O -> C=CCNCC=O + [H][H]: 126.3
O=CCNCCCCl -> C=CCNCC=O + Cl: 64.9
C=CCNCC(O)C#N -> C=CCNCC=O + C#N: 66.5
C=CCNCC + C=O -> C=CCNCC=O + C: -43.1
O=CCNCC1CC=CCC1 -> C=CCNCC=O + C=CC=C: 165.5
C=CCNCC(O)OC -> C=CCNCC=O + CO: 61.7
CC(O)CNCC=O -> C=CCNCC=O + O: 56.0
CCCNCCCCl -> C=CCNCCC + Cl: 65.8
C=CCNC(Cl)CC + Cl -> C=CCNCCC + ClCl: 157.3
C=CCNCC(C)Cl + Cl -> C=CCNCCC + ClCl: 137.5
CCCNCC(C)Br -> C=CCNCCC + Br: 86.1
C=CCNCC + CC -> C=CCNCCC + C: -9.9
CCCNCCCBr -> C=CCNCCC + Br: 74.5
CCCNCC(C)O -> C=CCNCCC + O: 63.9
CCCNCCC -> C=CCNCCC + [H][H]: 126.3
OCCCNCCl -> C=CCNCCl + O: 42.0
ClCCCNCCl -> C=CCNCCl + Cl: 60.7
ClCNCC(Br)CBr -> C=CCNCCl + BrBr: 122.7
C=CC(Cl)NCCl + Cl -> C=CCNCCl + ClCl: 127.3
CC(Br)CNCCl -> C=CCNCCl + Br: 76.5
ClCNCCCBr -> C=CCNCCl + Br: 72.9
C=CC + CNCCl -> C=CCNCCl + C: -16.1
C=CCNCO + Cl -> C=CCNCCl + O: -26.3
CC(O)CNCF -> C=CCNCF + O: 53.9
FCNCC1CC=CCC1 -> C=CCNCF + C=CC=C: 167.0
FCNCC(Br)CBr -> C=CCNCF + BrBr: 128.8
C=CCNC(F)Cl + Cl -> C=CCNCF + ClCl: 126.4
C=C + CCNCF -> C=CCNCF + C: -19.3
FCNCCCCl -> C=CCNCF + Cl: 65.6
CC(Br)CNCF -> C=CCNCF + Br: 85.5
C=CC + CNCF -> C=CCNCF + C: -15.5
NCNCCCCl -> C=CCNCN + Cl: 67.4
NCNCC(Br)CBr -> C=CCNCN + BrBr: 130.7
C=CC(Cl)NCN + Cl -> C=CCNCN + ClCl: 149.3
CC(Cl)CNCN -> C=CCNCN + Cl: 80.5
NCNCCCBr -> C=CCNCN + Br: 76.8
NCNCCCO -> C=CCNCN + O: 49.8
CCCNCN -> C=CCNCN + [H][H]: 128.3
CC(O)CNCN -> C=CCNCN + O: 58.0
CCCNCN(C)C -> C=CCNCN(C)C + [H][H]: 126.2
C=CC + CNCN(C)C -> C=CCNCN(C)C + C: -16.8
C=CC(Cl)NCN(C)C + Cl -> C=CCNCN(C)C + ClCl: 148.2
CN(C)CNCC1CC=CCC1 -> C=CCNCN(C)C + C=CC=C: 165.3
C=CCNCN(C)CCl + Cl -> C=CCNCN(C)C + ClCl: 145.4
CN(C)CNCCCBr -> C=CCNCN(C)C + Br: 73.3
CC(Cl)CNCN(C)C -> C=CCNCN(C)C + Cl: 78.7
CN(C)CNCC(Br)CBr -> C=CCNCN(C)C + BrBr: 123.4
C=CCNCOC(=O)CCl + Cl -> C=CCNCOC(C)=O + ClCl: 92.3
CC(=O)OCNCCCO -> C=CCNCOC(C)=O + O: 41.1
C=CC(Cl)NCOC(C)=O + Cl -> C=CCNCOC(C)=O + ClCl: 129.2
CC(=O)OCNCCCCl -> C=CCNCOC(C)=O + Cl: 65.9
C=CCNCO + CC(=O)O -> C=CCNCOC(C)=O + O: -18.2
CCCNCOC(C)=O -> C=CCNCOC(C)=O + [H][H]: 130.4
CC(=O)OCNCC(C)O -> C=CCNCOC(C)=O + O: 65.1
CC(=O)OCNCC(Br)CBr -> C=CCNCOC(C)=O + BrBr: 121.2